# Car cut from germanium, Ge67H72, heated, 1.5 ps at each temperature, computed

temperature (K)  bonds left from before heating  pieces  outcome
300              100%                            1       holds its shape
700              100%                            1       holds its shape
1100             100%                            1       holds its shape
1600             100%                            1       holds its shape
2200             96%                             1       bends but holds


# Heart cut from silver, Ag34

Root-mean-square spreads of the atoms along three axes (Å): as cut 3.3 × 2.9 × 1.3, relaxed 3.0 × 2.2 × 1.7

Energy released: 5.2 eV, error not measured


# Letter cut from diamond, C19H26, heated, 1.5 ps at each temperature

temperature (K)  bonds left from before heating  pieces  outcome
300              100%                            1       holds its shape
700              100%                            1       holds its shape
1100             100%                            1       bends but holds
1600             100%                            1       holds its shape
2200             100%                            1       holds its shape

Relaxed (Å):
C -3.27 -0.13 3.32
C -2.17 -1.16 3.05
C -2.46 0.94 4.02
C -1.46 -0.59 1.83
C -1.81 0.10 5.13
C -1.16 1.50 3.33
C -1.12 -1.00 4.24
C -0.48 0.41 2.45
C -0.95 1.16 5.80
C 0.17 -0.45 3.54
C -0.18 1.67 4.58
C 1.14 -1.35 2.78
C 0.64 0.66 1.41
C 0.90 0.61 4.37
C 1.76 -0.34 1.79
C 1.29 2.00 1.09
C 2.52 -0.72 0.54
C 2.19 1.76 -0.13
C 3.16 0.58 0.01
H -3.77 0.17 2.40
H -4.04 -0.49 4.01
H -2.53 -2.18 2.92
H -3.06 1.76 4.42
H -0.90 -1.34 1.27
H -2.15 -0.12 1.12
H -2.54 -0.36 5.79
H -1.35 2.43 2.80
H -0.94 -1.92 4.79
H -1.61 1.91 6.24
H -0.28 0.80 6.58
H 0.22 2.68 4.69
H 0.63 -2.17 2.27
H 1.90 -1.80 3.42
H 0.23 0.33 0.45
H 1.28 0.22 5.32
H 1.75 1.00 3.82
H 2.49 0.22 2.38
H 1.87 2.36 1.94
H 0.55 2.77 0.86
H 1.85 -1.15 -0.21
H 3.30 -1.45 0.74
H 1.53 1.57 -0.99
H 2.75 2.66 -0.37
H 3.95 0.86 0.72
H 3.65 0.40 -0.95


# Rocket cut from table salt, Na21Cl21

Root-mean-square spreads of the atoms along three axes (Å): as cut 5.7 × 2.6 × 2.3, relaxed 5.3 × 2.6 × 1.4

Energy released: 11.9 eV, ±2%

As cut (Å):
Cl -2.74 -5.47 -5.49
Na -2.78 -5.49 -2.76
Cl -2.76 -2.78 -2.75
Na -2.76 -2.78 0.01
Cl -2.76 -0.02 -0.01
Na -2.73 0.01 2.74
Cl -2.73 0.02 5.50
Na -2.71 -0.00 8.30
Cl -2.75 -0.02 10.99
Cl -2.74 2.71 -2.79
Na -2.73 2.74 -0.02
Cl -2.73 5.49 -5.49
Na -2.75 5.50 -2.71
Na -0.01 -2.73 -2.78
Cl -0.02 -2.76 -0.01
Cl -0.01 0.01 -2.79
Na -0.02 -0.04 -0.01
Cl -0.01 -0.04 2.79
Na -0.01 0.01 5.50
Cl 0.03 -0.01 8.22
Na -0.05 -0.02 10.97
Cl -0.01 0.01 13.74
Cl 0.01 2.75 -0.02
Na 0.02 2.71 2.78
Cl -0.00 2.75 5.48
Na 0.02 2.71 8.25
Cl -0.01 2.78 11.00
Na 0.00 2.75 13.79
Na 2.76 -0.01 -2.75
Cl 2.76 0.01 -0.00
Na 2.78 -0.01 2.75
Cl 2.75 -0.01 5.50
Na 2.77 0.01 8.25
Cl 2.76 0.01 11.00
Na 2.74 -0.02 13.76
Na 2.75 2.75 -0.00
Cl 2.75 2.76 2.74
Na 2.76 2.73 5.50
Cl 2.76 2.74 8.23
Na 2.74 2.72 10.99
Cl 5.49 -0.02 -2.78
Na 8.20 -0.01 -2.78

Relaxed (Å):
Cl (-2.35, -2.33, -4.19); Na (-4.62, -1.52, -3.19); Cl (-4.67, -2.92, -1.00); Na (-3.49, -0.79, 0.08); Cl (-2.31, 1.12, 1.60); Na (-1.38, -1.19, 2.73); Cl (-1.47, -1.65, 5.32); Na (-1.77, -1.21, 7.82); Cl (-2.35, -0.51, 10.26); Cl (-1.08, 2.72, -3.51); Na (-1.85, 2.26, -0.96); Cl (3.95, 2.66, -2.47); Na (1.35, 2.41, -2.80); Na (-2.20, -3.38, -1.80); Cl (-1.09, -2.13, 0.21); Cl (-3.63, 0.63, -2.11); Na (1.10, -0.49, -0.04); Cl (1.15, -0.46, 2.72); Na (0.85, -0.28, 5.35); Cl (0.72, -0.13, 8.10); Na (0.24, 0.15, 10.65); Cl (-0.14, 0.47, 13.34); Cl (0.74, 2.33, -0.14); Na (0.21, 2.11, 2.47); Cl (0.10, 2.39, 5.16); Na (0.03, 2.53, 7.75); Cl (-0.49, 2.90, 10.38); Na (-2.16, 1.46, 11.92); Na (3.82, 0.07, -2.33); Cl (3.91, -0.14, 0.27); Na (3.67, 0.30, 2.89); Cl (3.60, 0.32, 5.62); Na (3.26, 0.72, 8.20); Cl (3.02, 0.91, 11.03); Na (2.35, 0.33, 13.43); Na (3.42, 2.56, 0.11); Cl (3.17, 2.94, 2.72); Na (2.73, 2.87, 5.28); Cl (2.65, 3.34, 7.97); Na (2.06, 3.33, 10.47); Cl (1.27, -0.36, -2.77); Na (-1.33, 0.08, -3.65)


# Snake cut from calcium oxide, Ca14O14, heated, 1.5 ps at each temperature

temperature (K)  bonds left from before heating  pieces  outcome
300              100%                            1       holds its shape
700              98%                             1       holds its shape
1100             95%                             1       holds its shape
1600             86%                             1       bends but holds
2200             71%                             1       rearranges


# Windmill cut from cubic boron nitride, B11H34N11, heated, 1.5 ps at each temperature

| temperature (K) | bonds left from before heating | pieces | outcome |
| --- | --- | --- | --- |
| 300 | 100% | 1 | holds its shape |
| 700 | 100% | 1 | holds its shape |
| 1100 | 100% | 1 | holds its shape |
| 1600 | 100% | 1 | holds its shape |
| 2200 | 82% | 4 | breaks up |

Pieces at the end of 2200 K: B4H15N5, B4H9N3, BH5N2 and B2H5N